Computed isomers (gas phase, 298.15 K)

C7H13N4P (±0.5 kcal/mol)

isomer	ΔH relative to the lowest isomer listed (kcal/mol)
CN(C)C[P@](C)c1cnncn1	16.9
CN(C)c1nncc(P(C)C)n1	0.0

C12H13NO2 (±0.2 kcal/mol)

isomer	ΔH relative to the lowest isomer listed (kcal/mol)
C=C/C=C(\C(=O)OC)c1ccc(N)cc1	1.5
C=C/C=C(/C(=O)OC)c1ccc(N)cc1	0.0